Geometry, calculated (gas phase, Å, at the energy minimum)

**O=C(/C=C(\O)F)CF, C4H4F2O2**

Rotational constants (GHz): 4.000, 1.243, 0.954

12
O=C(/C=C(\O)F)CF
O -1.563 -0.146 0.007
C -0.351 -0.402 0.127
C 0.683 0.535 -0.165
C 0.278 1.763 -0.592
O -0.944 2.140 -0.751
F 1.145 2.699 -0.888
C 0.002 -1.786 0.608
F 1.364 -1.961 0.714
H 1.725 0.296 -0.058
H -1.491 1.322 -0.488
H -0.395 -2.515 -0.098
H -0.453 -1.945 1.584

**ClC[SiH2]C[C@H]1CO1, C4H9ClOSi**

Rotational constants (GHz): 2.558, 1.110, 0.910

16
ClC[SiH2]C[C@H]1CO1
Cl 2.549 1.360 -0.668
C 1.916 -0.277 -1.048
Si 1.185 -1.015 0.515
C -0.248 0.041 1.102
C -1.440 -0.066 0.194
C -2.146 1.106 -0.320
O -1.242 0.376 -1.158
H 1.159 -0.152 -1.819
H 2.747 -0.855 -1.444
H 2.234 -1.082 1.550
H 0.707 -2.383 0.211
H 0.094 1.077 1.154
H -0.532 -0.260 2.113
H -1.998 -0.994 0.256
H -1.797 2.090 -0.031
H -3.188 1.032 -0.605